**Calculated vibrations (isolated molecules, harmonic)**

C[C@H](n1nccn1)[C@]1(O)C[C@@H](Cl)CC[C@]1(/C=N/O)NN, C11H19ClN6O2:

Frequencies (harmonic, cm-1): 17, 52, 66, 82, 92, 129, 147, 164, 192, 194, 220, 237, 240, 254, 265, 286, 303, 308, 320, 341, 366, 386, 390, 411, 435, 465, 474, 496, 522, 581, 614, 629, 674, 674, 703, 742, 769, 790, 830, 843, 859, 888, 890, 906, 945, 970, 977, 981, 986, 992, 1013, 1029, 1038, 1066, 1095, 1099, 1112, 1133, 1140, 1157, 1168, 1183, 1195, 1206, 1243, 1258, 1278, 1283, 1289, 1304, 1318, 1323, 1336, 1353, 1370, 1385, 1391, 1392, 1403, 1416, 1434, 1455, 1458, 1490, 1492, 1497, 1507, 1509, 1514, 1522, 1654, 1693, 3047, 3052, 3065, 3068, 3100, 3119, 3124, 3127, 3142, 3145, 3156, 3177, 3270, 3287, 3456, 3466, 3575, 3678, 3841
Zero-point energy: 8.815 eV
Entropy at 298.15 K (vibrations below 60 cm^-1 counted as 60): 583.8 J/(mol K)
Rotational constants (GHz): 0.391, 0.268, 0.194

C[C@H](n1nccn1)[C@]1(O)C[C@@H](Cl)CC[C@]1(/C=N\O)NN, C11H19ClN6O2:

Frequencies (harmonic, cm-1): 24, 62, 74, 94, 115, 119, 139, 167, 182, 191, 210, 235, 246, 261, 278, 288, 309, 325, 333, 349, 359, 386, 425, 440, 459, 464, 489, 512, 536, 596, 632, 668, 673, 701, 716, 758, 779, 804, 829, 829, 851, 870, 886, 890, 906, 918, 971, 974, 978, 988, 1004, 1010, 1025, 1066, 1089, 1103, 1115, 1125, 1143, 1155, 1174, 1183, 1192, 1203, 1244, 1265, 1277, 1288, 1296, 1301, 1316, 1323, 1348, 1352, 1371, 1375, 1383, 1393, 1405, 1413, 1432, 1460, 1469, 1490, 1496, 1501, 1507, 1512, 1522, 1527, 1657, 1696, 3046, 3057, 3062, 3082, 3091, 3108, 3116, 3128, 3133, 3143, 3164, 3200, 3265, 3283, 3445, 3515, 3574, 3595, 3841
Zero-point energy: 8.824 eV
Entropy at 298.15 K (vibrations below 60 cm^-1 counted as 60): 577.0 J/(mol K)
Rotational constants (GHz): 0.436, 0.278, 0.210

C[C@H](n1nccn1)[C@]1(O)C[C@@H](Cl)CC[C@@]1(/C=N/O)NN, C11H19ClN6O2:

Frequencies (harmonic, cm-1): 38, 66, 72, 78, 93, 118, 148, 161, 176, 206, 214, 222, 238, 252, 268, 284, 303, 330, 340, 351, 356, 386, 400, 405, 431, 460, 467, 484, 501, 558, 581, 642, 671, 691, 706, 755, 776, 804, 832, 841, 855, 872, 895, 906, 955, 965, 972, 978, 985, 1002, 1008, 1012, 1039, 1057, 1072, 1102, 1115, 1140, 1147, 1151, 1167, 1178, 1195, 1210, 1257, 1270, 1277, 1284, 1289, 1295, 1306, 1324, 1334, 1347, 1376, 1383, 1392, 1396, 1413, 1424, 1434, 1444, 1460, 1481, 1490, 1497, 1499, 1505, 1506, 1518, 1660, 1687, 3043, 3057, 3064, 3068, 3097, 3108, 3118, 3119, 3127, 3138, 3148, 3155, 3276, 3292, 3468, 3500, 3585, 3668, 3839
Zero-point energy: 8.809 eV
Entropy at 298.15 K (vibrations below 60 cm^-1 counted as 60): 583.4 J/(mol K)
Rotational constants (GHz): 0.497, 0.256, 0.200

C[C@H](n1nnc(C(N)=O)n1)S(=O)(=O)NCCO, C6H12N6O4S:

Frequencies (harmonic, cm-1): 28, 50, 53, 77, 87, 102, 136, 167, 178, 187, 228, 237, 254, 272, 285, 298, 305, 322, 379, 396, 444, 480, 502, 533, 539, 571, 584, 611, 680, 691, 709, 734, 767, 812, 843, 892, 954, 1006, 1051, 1072, 1087, 1097, 1105, 1109, 1130, 1144, 1195, 1224, 1242, 1273, 1291, 1298, 1323, 1379, 1387, 1394, 1406, 1416, 1420, 1433, 1455, 1472, 1496, 1500, 1507, 1510, 1551, 1630, 1784, 3026, 3054, 3069, 3091, 3110, 3131, 3154, 3171, 3597, 3614, 3731, 3740
Zero-point energy: 6.029 eV
Entropy at 298.15 K (vibrations below 60 cm^-1 counted as 60): 554.7 J/(mol K)
Rotational constants (GHz): 0.648, 0.333, 0.259

C[C@H](n1nnc(NO)n1)[Si@](C)(CO)CC=O, C7H15N5O3Si:

Frequencies (harmonic, cm-1): 26, 31, 39, 56, 75, 99, 129, 135, 142, 155, 163, 166, 183, 194, 207, 216, 237, 243, 289, 346, 360, 436, 451, 481, 522, 590, 610, 649, 679, 692, 709, 721, 757, 764, 799, 805, 833, 858, 898, 966, 978, 1002, 1032, 1038, 1046, 1054, 1102, 1121, 1156, 1180, 1192, 1212, 1231, 1281, 1297, 1302, 1354, 1390, 1396, 1420, 1422, 1433, 1444, 1451, 1460, 1466, 1476, 1490, 1510, 1519, 1572, 1742, 2954, 3006, 3030, 3047, 3053, 3072, 3087, 3114, 3116, 3122, 3127, 3142, 3549, 3728, 3829
Zero-point energy: 6.599 eV
Entropy at 298.15 K (vibrations below 60 cm^-1 counted as 60): 589.9 J/(mol K)
Rotational constants (GHz): 0.981, 0.241, 0.238

C[C@H](n1nnc(NO)n1)[Si@@](C)(CO)CC=O, C7H15N5O3Si:

Frequencies (harmonic, cm-1): 26, 33, 46, 58, 76, 93, 100, 113, 129, 146, 166, 179, 182, 197, 227, 232, 242, 279, 305, 359, 371, 400, 451, 507, 509, 598, 610, 631, 679, 686, 711, 721, 757, 767, 793, 801, 834, 859, 911, 963, 980, 999, 1036, 1049, 1062, 1065, 1106, 1128, 1161, 1178, 1202, 1213, 1231, 1289, 1296, 1298, 1353, 1390, 1393, 1413, 1418, 1429, 1441, 1456, 1463, 1468, 1481, 1498, 1513, 1524, 1597, 1755, 2959, 2984, 3030, 3041, 3051, 3052, 3072, 3114, 3118, 3122, 3124, 3127, 3542, 3707, 3817
Zero-point energy: 6.602 eV
Entropy at 298.15 K (vibrations below 60 cm^-1 counted as 60): 590.9 J/(mol K)
Rotational constants (GHz): 0.682, 0.324, 0.283